Relaxed molecules: calculated positions (Å); atoms in the order of the SMILES, hydrogens last

22
C9H9NO2S
C -2.596 2.502 -2.605
O -1.819 1.711 -1.731
C -0.609 1.332 -2.330
C 0.145 0.506 -1.352
C -0.121 0.102 -0.091
C 1.033 -0.660 0.258
C 1.302 -1.344 1.511
C 0.495 -1.390 2.619
C 1.061 -2.148 3.677
C 2.282 -2.661 3.345
S 2.754 -2.231 1.760
N 1.905 -0.699 -0.722
O 1.341 0.048 -1.756
H -2.069 3.420 -2.878
H -2.843 1.952 -3.516
H -3.511 2.755 -2.079
H -0.014 2.210 -2.608
H -0.787 0.752 -3.244
H -0.997 0.316 0.490
H -0.464 -0.897 2.670
H 0.585 -2.306 4.632
H 2.930 -3.272 3.951

Bonds of each atom but hydrogen, with their lengths:
C1: O2 1.412, H14 1.093, H15 1.092, H16 1.085
O2: C1 1.412, C3 1.402
C3: O2 1.402, C4 1.486, H17 1.096, H18 1.097
C4: C3 1.486, C5 1.351, O13 1.343
C5: C4 1.351, C6 1.426, H19 1.073
C6: C5 1.426, C7 1.453, N12 1.312
C7: C6 1.453, C8 1.372, S11 1.720
C8: C7 1.372, C9 1.419, H20 1.080
C9: C8 1.419, C10 1.365, H21 1.079
C10: C9 1.365, S11 1.709, H22 1.077
S11: C7 1.720, C10 1.709
N12: C6 1.312, O13 1.395
O13: C4 1.343, N12 1.395

Aromatic bonds: C4:C5, C4:O13, C5:C6, C6:N12, C7:C8, C7:S11, C8:C9, C9:C10, C10:S11, N12:O13

SMILES: COCc1cc(-c2cccs2)no1

14
C5H6N2S
N -0.111 -3.942 0.418
C 0.256 -2.860 0.593
C 0.730 -1.488 0.797
C 0.965 -0.792 -0.515
C 0.434 0.378 -0.896
C -0.490 1.190 -0.125
N -0.898 2.301 -0.625
S -1.974 3.198 0.326
H 0.007 -0.966 1.419
H 1.662 -1.542 1.361
H 1.637 -1.300 -1.195
H 0.697 0.785 -1.864
H -0.817 0.844 0.856
H -2.098 4.198 -0.549

Bonds of each atom but hydrogen, with their lengths:
N1: C2 1.156
C2: N1 1.156, C3 1.466
C3: C2 1.466, C4 1.504, H9 1.087, H10 1.091
C4: C3 1.504, C5 1.340, H11 1.083
C5: C4 1.340, C6 1.452, H12 1.083
C6: C5 1.452, N7 1.285, H13 1.090
N7: C6 1.285, S8 1.693
S8: N7 1.693, H14 1.335

Double bonds: C4=C5, C6=N7
Triple bond: N1#C2

SMILES: N#CC/C=C\C=N\S

33
C11H22
C 0.035 -0.153 4.264
C -0.926 0.237 3.150
C -0.512 -0.248 1.763
C 0.806 0.359 1.297
C 1.191 -0.110 -0.103
C 0.108 0.180 -1.143
C 0.498 -0.325 -2.541
C -0.584 -0.032 -3.577
C 1.821 0.273 -3.017
C -1.219 -0.411 -0.666
C -1.594 0.061 0.735
H -0.360 0.134 5.237
H 1.005 0.329 4.149
H 0.198 -1.232 4.275
H -1.918 -0.164 3.374
H -1.036 1.325 3.121
H -0.386 -1.339 1.807
H 1.610 0.117 1.994
H 0.704 1.451 1.297
H 2.131 0.361 -0.391
H 1.372 -1.191 -0.084
H -0.013 1.272 -1.210
H 0.620 -1.412 -2.471
H -1.510 -0.564 -3.374
H -0.247 -0.325 -4.572
H -0.806 1.036 -3.604
H 1.773 1.364 -3.002
H 2.030 -0.037 -4.040
H 2.662 -0.037 -2.401
H -1.133 -1.504 -0.668
H -2.022 -0.155 -1.356
H -1.759 1.143 0.718
H -2.538 -0.395 1.042

Bonds of each atom but hydrogen, with their lengths:
C1: C2 1.522, H12 1.089, H13 1.089, H14 1.091
C2: C1 1.522, C3 1.527, H15 1.093, H16 1.094
C3: C2 1.527, C4 1.524, C11 1.524, H17 1.099
C4: C3 1.524, C5 1.526, H18 1.091, H19 1.097
C5: C4 1.526, C6 1.529, H20 1.090, H21 1.096
C6: C5 1.529, C7 1.537, C10 1.529, H22 1.101
C7: C6 1.537, C8 1.526, C9 1.528, H23 1.096
C8: C7 1.526, H24 1.087, H25 1.091, H26 1.091
C9: C7 1.528, H27 1.092, H28 1.089, H29 1.088
C10: C6 1.529, C11 1.525, H30 1.096, H31 1.089
C11: C3 1.524, C10 1.525, H32 1.095, H33 1.092

SMILES: CC[C@@H]1CC[C@@H](C(C)C)CC1

24
C10H12O2
O 1.905 -0.430 -3.453
C 0.895 -1.056 -3.287
O -0.154 -0.667 -2.561
C -0.014 0.627 -1.936
C -1.309 0.925 -1.219
C -1.641 -0.078 -0.111
C -0.594 -0.112 0.968
C 0.362 -1.127 1.010
C 1.359 -1.128 1.980
C 1.413 -0.112 2.926
C 0.462 0.905 2.897
C -0.531 0.902 1.926
H 0.696 -2.043 -3.716
H 0.201 1.366 -2.706
H 0.832 0.590 -1.250
H -1.224 1.928 -0.792
H -2.122 0.951 -1.946
H -1.752 -1.071 -0.548
H -2.606 0.192 0.323
H 0.322 -1.919 0.273
H 2.091 -1.923 1.997
H 2.187 -0.109 3.680
H 0.493 1.696 3.632
H -1.269 1.693 1.910

Bonds of each atom but hydrogen, with their lengths:
O1: C2 1.200
C2: O1 1.200, O3 1.334, H13 1.094
O3: C2 1.334, C4 1.444
C4: O3 1.444, C5 1.510, H14 1.089, H15 1.090
C5: C4 1.510, C6 1.531, H16 1.093, H17 1.091
C6: C5 1.531, C7 1.504, H18 1.091, H19 1.092
C7: C6 1.504, C8 1.395, C12 1.396
C8: C7 1.395, C9 1.391, H20 1.083
C9: C8 1.391, C10 1.389, H21 1.081
C10: C9 1.389, C11 1.393, H22 1.081
C11: C10 1.393, C12 1.389, H23 1.080
C12: C7 1.396, C11 1.389, H24 1.082

Double bond: O1=C2
Aromatic bonds: C7:C8, C7:C12, C8:C9, C9:C10, C10:C11, C11:C12

SMILES: O=COCCCc1ccccc1

23
C9H11BrO2
C -2.975 -0.462 -2.875
O -2.924 -0.400 -1.462
C -1.696 -0.318 -0.893
C -1.676 -0.294 0.505
C -0.475 -0.223 1.181
C 0.738 -0.166 0.483
C 2.044 -0.033 1.193
Br 2.370 -1.595 2.361
C 2.144 1.215 2.053
O 3.413 1.381 2.637
C 0.704 -0.193 -0.903
C -0.501 -0.268 -1.602
H -2.556 0.440 -3.324
H -4.025 -0.541 -3.134
H -2.440 -1.336 -3.249
H -2.616 -0.344 1.035
H -0.473 -0.235 2.263
H 2.875 -0.062 0.492
H 1.988 2.076 1.401
H 1.349 1.208 2.804
H 3.585 0.603 3.176
H 1.632 -0.159 -1.460
H -0.487 -0.292 -2.680

Bonds of each atom but hydrogen, with their lengths:
C1: O2 1.415, H13 1.091, H14 1.084, H15 1.091
O2: C1 1.415, C3 1.356
C3: O2 1.356, C4 1.398, C12 1.390
C4: C3 1.398, C5 1.380, H16 1.080
C5: C4 1.380, C6 1.401, H17 1.082
C6: C5 1.401, C7 1.492, C11 1.387
C7: C6 1.492, Br8 1.977, C9 1.519, H18 1.088
Br8: C7 1.977
C9: C7 1.519, O10 1.407, H19 1.091, H20 1.094
O10: C9 1.407, H21 0.962
C11: C6 1.387, C12 1.395, H22 1.083
C12: C3 1.390, C11 1.395, H23 1.078

Aromatic bonds: C3:C4, C3:C12, C4:C5, C5:C6, C6:C11, C11:C12

SMILES: COc1ccc([C@H](Br)CO)cc1

25
C12H10ClNO
N 3.269 3.075 -2.386
C 2.399 2.337 -2.199
C 1.338 1.368 -1.967
C 1.698 -0.086 -2.287
C 0.699 -0.875 -1.438
C 0.697 -0.142 -0.097
C -0.444 -0.393 0.852
C -0.467 0.254 2.091
C -1.505 0.043 2.987
C -2.531 -0.828 2.644
Cl -3.826 -1.102 3.760
C -2.528 -1.488 1.426
C -1.482 -1.264 0.536
C 0.875 1.329 -0.495
O 0.696 2.293 0.194
H 0.459 1.670 -2.544
H 2.718 -0.289 -1.963
H 1.630 -0.306 -3.349
H -0.290 -0.815 -1.898
H 0.963 -1.925 -1.344
H 1.638 -0.384 0.416
H 0.327 0.938 2.352
H -1.522 0.548 3.941
H -3.329 -2.168 1.178
H -1.486 -1.793 -0.407

Bonds of each atom but hydrogen, with their lengths:
N1: C2 1.156
C2: N1 1.156, C3 1.456
C3: C2 1.456, C4 1.532, C14 1.544, H16 1.094
C4: C3 1.532, C5 1.530, H17 1.089, H18 1.087
C5: C4 1.530, C6 1.528, H19 1.092, H20 1.087
C6: C5 1.528, C7 1.505, C14 1.534, H21 1.099
C7: C6 1.505, C8 1.398, C13 1.391
C8: C7 1.398, C9 1.387, H22 1.080
C9: C8 1.387, C10 1.389, H23 1.080
C10: C9 1.389, Cl11 1.731, C12 1.385
Cl11: C10 1.731
C12: C10 1.385, C13 1.392, H24 1.080
C13: C7 1.391, C12 1.392, H25 1.081
C14: C3 1.544, C6 1.534, O15 1.198
O15: C14 1.198

Double bond: C14=O15
Triple bond: N1#C2
Aromatic bonds: C7:C8, C7:C13, C8:C9, C9:C10, C10:C12, C12:C13

SMILES: N#C[C@H]1CC[C@H](c2ccc(Cl)cc2)C1=O

23
C7H11NO4
C -1.819 2.764 1.500
O -1.546 1.381 1.530
C -1.450 0.836 0.229
C -1.261 -0.662 0.401
O -2.322 -1.198 1.169
C 0.058 -0.972 1.053
C 1.251 -1.105 0.450
C 1.448 -0.964 -0.993
O 0.622 -0.531 -1.780
C 2.823 -1.405 -1.523
N 2.914 -1.312 -2.862
O 3.704 -1.786 -0.777
H -1.892 3.105 2.528
H -1.017 3.308 0.994
H -2.762 2.964 0.984
H -2.375 1.023 -0.327
H -0.610 1.270 -0.318
H -1.309 -1.125 -0.582
H -2.491 -0.566 1.876
H 0.009 -1.118 2.125
H 2.128 -1.369 1.021
H 3.768 -1.569 -3.318
H 2.126 -0.968 -3.379

Bonds of each atom but hydrogen, with their lengths:
C1: O2 1.410, H13 1.086, H14 1.093, H15 1.093
O2: C1 1.410, C3 1.414
C3: O2 1.414, C4 1.520, H16 1.095, H17 1.092
C4: C3 1.520, O5 1.415, C6 1.504, H18 1.088
O5: C4 1.415, H19 0.963
C6: C4 1.504, C7 1.343, H20 1.083
C7: C6 1.343, C8 1.463, H21 1.079
C8: C7 1.463, O9 1.220, C10 1.538
O9: C8 1.220
C10: C8 1.538, N11 1.345, O12 1.216
N11: C10 1.345, H22 1.002, H23 1.003
O12: C10 1.216

Double bonds: C6=C7, C8=O9, C10=O12

SMILES: COC[C@H](O)/C=C\C(=O)C(N)=O

19
C7H10O2
C 0.003 -1.391 -1.742
C 0.752 -0.673 -0.663
C 0.223 0.157 0.250
C -1.186 0.534 0.392
C -1.706 0.792 1.790
C -1.494 1.939 0.860
C 2.206 -0.937 -0.653
O 2.765 -1.652 -1.451
O 2.890 -0.311 0.333
H 0.122 -2.468 -1.637
H -1.056 -1.156 -1.721
H 0.402 -1.127 -2.720
H 0.897 0.607 0.970
H -1.890 0.101 -0.302
H -1.004 0.661 2.601
H -2.717 0.483 2.005
H -0.651 2.588 1.041
H -2.361 2.421 0.436
H 3.810 -0.572 0.209

Bonds of each atom but hydrogen, with their lengths:
C1: C2 1.497, H10 1.089, H11 1.085, H12 1.089
C2: C1 1.497, C3 1.343, C7 1.478
C3: C2 1.343, C4 1.465, H13 1.084
C4: C3 1.465, C5 1.514, C6 1.513, H14 1.079
C5: C4 1.514, C6 1.492, H15 1.081, H16 1.079
C6: C4 1.513, C5 1.492, H17 1.079, H18 1.079
C7: C2 1.478, O8 1.209, O9 1.353
O8: C7 1.209
O9: C7 1.353, H19 0.964

Double bonds: C2=C3, C7=O8

SMILES: C/C(=C\C1CC1)C(=O)O